Calculated geometry and vibrations (gas phase, Å, at the energy minimum)

Fc1ccc2nc[nH]c2c1, C7H5FN2:

15
C7H5FN2
F -0.980 -2.267 2.186
C -0.480 -1.281 1.419
C 0.453 -0.415 1.997
C 0.993 0.616 1.248
C 0.579 0.754 -0.078
N 0.961 1.689 -1.031
C 0.281 1.365 -2.094
N -0.532 0.275 -1.917
C -0.358 -0.141 -0.618
C -0.918 -1.186 0.115
H 0.734 -0.572 3.027
H 1.715 1.298 1.671
H 0.327 1.881 -3.039
H -1.135 -0.134 -2.606
H -1.641 -1.882 -0.280

Frequencies (harmonic, cm-1): 154, 243, 333, 351, 435, 446, 452, 479, 624, 625, 649, 763, 770, 818, 828, 847, 872, 945, 962, 971, 1100, 1121, 1163, 1210, 1269, 1312, 1332, 1373, 1408, 1486, 1529, 1550, 1642, 1680, 3209, 3219, 3223, 3254, 3681
Zero-point energy: 289 kJ/mol
Entropy at 298.15 K (vibrations below 60 cm^-1 counted as 60): 346.2 J/(mol K)
Rotational constants (GHz): 3.589, 1.046, 0.810

C#C[C@](C)(O)Cc1[nH]nc(C)c1NC(=O)c1nnn[nH]1, C11H13N7O2:

33
C11H13N7O2
C 0.515 3.618 1.990
C 0.666 2.424 2.063
C 0.868 0.970 2.155
C 1.540 0.609 3.474
O 1.664 0.512 1.060
C -0.470 0.230 2.020
C -1.220 0.557 0.779
N -2.277 1.396 0.738
N -2.787 1.563 -0.496
C -2.034 0.805 -1.288
C -2.281 0.737 -2.753
C -1.038 0.151 -0.526
N 0.000 -0.686 -0.965
C -0.174 -1.747 -1.773
O -1.224 -2.143 -2.253
C 1.089 -2.469 -2.073
N 2.311 -2.212 -1.666
N 3.090 -3.180 -2.215
N 2.382 -3.993 -2.927
N 1.119 -3.557 -2.846
H 0.383 4.669 1.913
H 2.510 1.098 3.547
H 1.682 -0.469 3.521
H 0.931 0.933 4.316
H 2.480 1.017 1.041
H -1.080 0.457 2.895
H -0.245 -0.838 2.041
H -2.664 1.921 1.500
H -3.005 1.498 -3.032
H -2.653 -0.246 -3.035
H -1.357 0.909 -3.306
H 0.923 -0.520 -0.583
H 0.355 -4.015 -3.313

Frequencies (harmonic, cm-1): 25, 38, 44, 54, 78, 96, 109, 124, 137, 161, 174, 196, 217, 232, 257, 276, 280, 296, 330, 348, 369, 408, 415, 478, 486, 512, 557, 578, 632, 641, 655, 667, 682, 688, 698, 707, 743, 751, 771, 799, 806, 895, 905, 956, 970, 1004, 1009, 1069, 1070, 1075, 1082, 1096, 1119, 1132, 1172, 1186, 1220, 1253, 1256, 1280, 1338, 1351, 1363, 1381, 1413, 1414, 1432, 1471, 1473, 1486, 1496, 1497, 1501, 1530, 1532, 1562, 1601, 1662, 1747, 2170, 3045, 3047, 3052, 3106, 3117, 3131, 3138, 3149, 3457, 3535, 3653, 3681, 3826
Zero-point energy: 662 kJ/mol
Entropy at 298.15 K (vibrations below 60 cm^-1 counted as 60): 595.7 J/(mol K)
Rotational constants (GHz): 0.499, 0.235, 0.174

COC(=O)c1cc(NC(C)=O)cc(OC(C)=O)n1, C11H12N2O5:

30
C11H12N2O5
C -0.845 -4.932 -0.842
O -0.572 -3.529 -0.940
C -0.793 -2.855 0.183
O -1.197 -3.351 1.208
C -0.489 -1.393 0.058
C -0.728 -0.599 1.164
C -0.460 0.771 1.079
N -0.713 1.549 2.207
C -0.569 2.913 2.348
C -0.999 3.431 3.697
O -0.161 3.635 1.464
C 0.042 1.271 -0.117
C 0.239 0.356 -1.143
O 0.697 0.847 -2.354
C 2.032 0.663 -2.593
C 2.373 1.106 -3.981
O 2.786 0.217 -1.778
N -0.010 -0.933 -1.103
H -0.203 -5.387 -0.092
H -1.884 -5.096 -0.569
H -0.635 -5.335 -1.825
H -1.116 -1.054 2.064
H -1.055 1.049 3.008
H -2.079 3.575 3.694
H -0.746 2.744 4.503
H -0.521 4.390 3.866
H 0.273 2.313 -0.248
H 1.845 0.478 -4.695
H 3.443 1.025 -4.130
H 2.044 2.131 -4.132

Frequencies (harmonic, cm-1): 22, 32, 36, 50, 56, 59, 93, 95, 102, 119, 161, 173, 209, 251, 252, 266, 296, 319, 346, 402, 429, 524, 536, 548, 552, 573, 598, 613, 638, 696, 715, 759, 802, 807, 890, 904, 915, 933, 976, 997, 1010, 1023, 1054, 1058, 1060, 1071, 1161, 1185, 1193, 1223, 1240, 1258, 1280, 1317, 1393, 1405, 1411, 1442, 1476, 1480, 1481, 1487, 1493, 1497, 1497, 1506, 1551, 1636, 1653, 1772, 1779, 1830, 3054, 3066, 3068, 3128, 3144, 3148, 3174, 3184, 3185, 3202, 3271, 3634
Zero-point energy: 598 kJ/mol
Entropy at 298.15 K (vibrations below 60 cm^-1 counted as 60): 592.5 J/(mol K)
Rotational constants (GHz): 0.433, 0.294, 0.183